Calculated positions (Å), a relaxed molecule. Atoms in no particular order

H1: at (0.259, -0.741, -2.203)
N2: at (-0.748, -0.651, -2.276)
H3: at (0.700, -1.784, -0.202)
H4: at (-0.791, 0.937, -0.961)
H5: at (0.931, 0.567, 1.549)
H6: at (-3.516, 0.505, 1.926)
H7: at (2.585, 2.009, 1.109)
H8: at (-1.738, -1.764, 0.075)
H9: at (3.779, 1.482, -0.098)
C10: at (-1.181, -0.833, 0.215)
C11: at (-1.846, -0.081, 1.337)
H12: at (0.268, -1.754, 1.510)
C13: at (2.723, 1.661, 0.089)
C14: at (0.259, -1.179, 0.585)
O15: at (-1.281, 0.436, 2.271)
O16: at (2.121, -0.215, -1.261)
C17: at (1.964, 0.393, -0.211)
H18: at (2.388, 2.431, -0.602)
H19: at (-1.148, -1.567, -2.428)
C20: at (-1.298, -0.020, -1.096)
N21: at (1.102, -0.017, 0.750)
O22: at (-3.181, -0.013, 1.182)
H23: at (-2.352, 0.199, -1.265)

Bonds of each atom but hydrogen, with their lengths:
N2: H1 1.014, H19 1.011, C20 1.447
C10: H8 1.094, C11 1.506, C14 1.527, C20 1.547
C11: C10 1.506, O15 1.208, O22 1.346
C13: H7 1.087, H9 1.087, C17 1.508, H18 1.087
C14: H3 1.086, C10 1.527, H12 1.089, N21 1.445
O15: C11 1.208
O16: C17 1.223
C17: C13 1.508, O16 1.223, N21 1.354
C20: N2 1.447, H4 1.091, C10 1.547, H23 1.090
N21: H5 1.004, C14 1.445, C17 1.354
O22: H6 0.966, C11 1.346

Double bonds: C11=O15, O16=C17

SMILES: CC(=O)NC[C@H](CN)C(=O)O

Atoms in the order of the SMILES: C13, C17, O16, N21, C14, C10, C20, N2, C11, O15, O22